Computed conformers of NC(=O)[C@H]1NCC[C@]1(O)N(c1csnc1N)C(F)F (gas phase, atoms numbered as in the SMILES, hydrogens last, ±0.004 eV)

conformer: shape | ΔE (eV)
1: H20-N1-C2-O3 -166°; N1-C2-C4-N5 121°; C7-C8-O9-H28 131°; C7-C8-N10-C11 -173°; C8-N10-C11-C12 -69°; hydrogen bond O9-H···O3 1.86 Å | 0.000
2: H20-N1-C2-O3 -2°; N1-C2-C4-N5 17°; C7-C8-O9-H28 90°; C7-C8-N10-C11 -156°; C8-N10-C11-C12 -62°; hydrogen bond O9-H···O3 1.76 Å | 0.078
3: H20-N1-C2-O3 -167°; N1-C2-C4-N5 123°; C7-C8-O9-H28 126°; C7-C8-N10-C11 -176°; C8-N10-C11-C12 -69°; hydrogen bond O9-H···O3 1.85 Å | 0.085
4: H20-N1-C2-O3 -169°; N1-C2-C4-N5 119°; C7-C8-O9-H28 128°; C7-C8-N10-C11 -170°; C8-N10-C11-C12 -67°; hydrogen bond O9-H···O3 1.84 Å | 0.097
5: H20-N1-C2-O3 175°; N1-C2-C4-N5 15°; C7-C8-O9-H28 166°; C7-C8-N10-C11 -125°; C8-N10-C11-C12 -90°; hydrogen bond O9-H···O3 1.96 Å | 0.177